Computed geometry (isolated molecules, Å, at the energy minimum):

23
C6H13NO3
C -0.17 0.53 0.62
H 1.91 0.49 -1.01
C 0.19 -0.45 -0.48
H -0.88 0.10 1.32
C 1.40 0.12 2.33
H -0.58 1.45 0.20
H 0.65 0.81 -1.99
H -1.74 -1.42 -0.47
N 1.12 0.08 -1.47
O 1.00 0.94 1.34
H -2.55 -0.87 -3.33
C 2.62 0.65 3.01
H -3.57 -0.69 -1.88
O 0.83 -0.90 2.62
O -1.70 0.19 -1.76
H 3.44 0.73 2.30
C -1.06 -0.93 -1.18
H -3.26 0.71 -2.93
C -2.83 -0.19 -2.51
H 2.42 1.65 3.40
H 2.90 -0.01 3.82
H -0.79 -1.66 -1.95
H 0.65 -1.32 -0.01
SMILES: COC[C@@H](N)COC(C)=O